A distorted molecule: calculated positions (Å), relaxed positions (Å), forces (kJ/mol/Å, ±0.9) and work on the way back, half of force times distance (kJ/mol); atoms in the order of the SMILES, hydrogens last

# C=C[C@H](OC(=O)CBr)C(F)F

{"atoms": ["C", "C", "C", "O", "C", "O", "C", "Br", "C", "F", "F", "H", "H", "H", "H", "H", "H", "H"],
 "positions": [[0.678, 0.05, 2.419], [1.366, -0.052, 1.311], [0.985, 0.087, -0.08], [-0.463, 0.002, -0.083], [-1.065, 0.604, -1.147], [-0.516, 1.085, -2.11], [-2.605, 0.594, -0.981], [-3.087, 1.971, 0.353], [1.486, -1.09, -0.846], [2.786, -1.028, -0.898], [1.099, -2.276, -0.376], [1.034, -0.05, 3.378], [-0.457, 0.098, 2.359], [2.425, -0.149, 1.459], [1.301, 0.968, -0.48], [-3.043, 0.879, -1.895], [-2.967, -0.312, -0.655], [1.054, -1.138, -1.936]],
 "relaxed_positions": [[0.597, -0.006, 2.439], [1.398, -0.05, 1.378], [0.932, 0.038, -0.039], [-0.497, 0.011, -0.072], [-1.076, 0.602, -1.13], [-0.48, 1.058, -2.069], [-2.572, 0.601, -0.989], [-3.088, 1.902, 0.352], [1.455, -1.111, -0.888], [2.811, -1.047, -0.906], [1.107, -2.299, -0.346], [1.01, -0.064, 3.435], [-0.474, 0.089, 2.337], [2.469, -0.145, 1.494], [1.282, 0.958, -0.51], [-3.027, 0.901, -1.924], [-2.936, -0.361, -0.648], [1.091, -1.075, -1.913]],
 "forces": [[-419.4, -12.4, -125.2], [220.6, 45.7, 117.2], [-279.2, -278.8, 145.0], [-18.4, 86.8, -124.9], [-81.9, -9.1, 8.7], [-3.7, -35.7, 81.0], [207.4, 187.6, 36.7], [13.4, -50.0, -41.1], [-230.8, -16.7, -413.1], [217.5, -14.1, 8.6], [-2.0, -58.0, 125.9], [117.0, -13.6, 164.0], [147.1, 19.3, 6.1], [52.3, -10.9, -19.2], [86.8, 228.3, -134.9], [-44.9, 42.1, -92.5], [-66.7, -182.2, 89.2], [85.0, 71.7, 168.4]],
 "work": [[16.1], [7.5], [17.2], [0.0], [0.5], [2.1], [3.9], [1.7], [12.4], [2.8], [2.5], [3.4], [-1.4], [0.8], [0.1], [1.4], [3.7], [5.8]]}

Sum of the work: 80.6 kJ/mol. Energy above the relaxed shape: 80.1 kJ/mol